Calculated effects of one substituent (isolated molecules, 298.15 K, machine-learned potential, ±2 kJ/mol)

Bond dissociation enthalpy:

substituent: molecule, product, bond dissociation enthalpy (kJ/mol)
amino: NCCc1cccc(N)c1, NC[CH]c1cccc(N)c1 + [H], 374
cyano: N#Cc1cccc(CCN)c1, N#Cc1cccc([CH]CN)c1 + [H], 375
tert-butyl: CC(C)(C)c1cccc(CCN)c1, CC(C)(C)c1cccc([CH]CN)c1 + [H], 375
acetyl: CC(=O)c1cccc(CCN)c1, CC(=O)c1cccc([CH]CN)c1 + [H], 375
ethynyl: C#Cc1cccc(CCN)c1, C#Cc1cccc([CH]CN)c1 + [H], 375
bromo: NCCc1cccc(Br)c1, NC[CH]c1cccc(Br)c1 + [H], 377
fluoro: NCCc1cccc(F)c1, NC[CH]c1cccc(F)c1 + [H], 377
cyclopropyl: NCCc1cccc(C2CC2)c1, NC[CH]c1cccc(C2CC2)c1 + [H], 379

acetamido: COC(O)(CNC(C)=O)C(F)F, [CH2]OC(O)(CNC(C)=O)C(F)F + [H], 405
carboxy: COC(O)(CC(=O)O)C(F)F, [CH2]OC(O)(CC(=O)O)C(F)F + [H], 405
H: COC(C)(O)C(F)F, [CH2]OC(C)(O)C(F)F + [H], 405
methylsulfonyl: COC(O)(CS(C)(=O)=O)C(F)F, [CH2]OC(O)(CS(C)(=O)=O)C(F)F + [H], 407
cyanomethyl: COC(O)(CCC#N)C(F)F, [CH2]OC(O)(CCC#N)C(F)F + [H], 408
formyl: COC(O)(CC=O)C(F)F, [CH2]OC(O)(CC=O)C(F)F + [H], 410

Deprotonation enthalpy:

substituent: molecule, product, deprotonation enthalpy (kJ/mol)
acetyl: CC(=O)CS(=O)(=O)NCC=O, CC(=O)[CH-]S(=O)(=O)NCC=O, 1391
hydroxymethyl: O=CCNS(=O)(=O)CCO, O=CCNS(=O)(=O)[CH-]CO, 1493
aminomethyl: NCCS(=O)(=O)NCC=O, NC[CH-]S(=O)(=O)NCC=O, 1506
H: CS(=O)(=O)NCC=O, [CH2-]S(=O)(=O)NCC=O, 1512
tert-butyl: CC(C)(C)CS(=O)(=O)NCC=O, CC(C)(C)[CH-]S(=O)(=O)NCC=O, 1516
dimethylamino: CN(C)CS(=O)(=O)NCC=O, CN(C)[CH-]S(=O)(=O)NCC=O, 1521
hydroxy: O=CCNS(=O)(=O)CO, O=CCNS(=O)(=O)[CH-]O, 1525
methyl: CCS(=O)(=O)NCC=O, C[CH-]S(=O)(=O)NCC=O, 1527